## Conformers (calculated, isolated molecules, atoms numbered as in the SMILES, hydrogens last, ±0.004 eV)

### CS(=O)(=O)O[C@@H]1CCC[C@H]1S

conformer  shape                                                       relative energy (eV)
1          C1-S2-O5-C6 -172°; S2-O5-C6-C7 -156°; C9-C10-S11-H23 -172°  0.000
2          C1-S2-O5-C6 -178°; S2-O5-C6-C7 -157°; C9-C10-S11-H23 -171°  0.002
3          C1-S2-O5-C6 167°; S2-O5-C6-C7 -160°; C9-C10-S11-H23 179°    0.010
4          C1-S2-O5-C6 -155°; S2-O5-C6-C7 -69°; C9-C10-S11-H23 180°    0.043

### O=C(CCO)C(=O)c1ccc(C(F)(F)F)cc1

conformer  shape                                                                                                                    relative energy (eV)
1          O1-C2-C3-C4 -5°; C2-C3-C4-O5 63°; C3-C4-O5-H22 -70°; O1-C2-C6-O7 137°; C2-C6-C8-C9 173°; hydrogen bond O5-H···O1 2.23 Å  0.000
2          O1-C2-C3-C4 139°; C2-C3-C4-O5 -47°; C3-C4-O5-H22 176°; O1-C2-C6-O7 135°; C2-C6-C8-C9 168°                                0.034
3          O1-C2-C3-C4 -88°; C2-C3-C4-O5 -82°; C3-C4-O5-H22 47°; O1-C2-C6-O7 130°; C2-C6-C8-C9 -7°; hydrogen bond O5-H···O7 1.94 Å  0.053
4          O1-C2-C3-C4 -79°; C2-C3-C4-O5 -56°; C3-C4-O5-H22 179°; O1-C2-C6-O7 -136°; C2-C6-C8-C9 -168°                              0.063
5          O1-C2-C3-C4 49°; C2-C3-C4-O5 63°; C3-C4-O5-H22 -175°; O1-C2-C6-O7 135°; C2-C6-C8-C9 169°                                 0.069

### CS[C@@H]1CN[C@@]2(OC(F)(F)F)OCS[C@@]12OCc1ccc[nH]1

conformer  shape                                                                                             relative energy (eV)
1          C1-S2-C3-C4 -81°; N5-C6-O7-C8 79°; C6-O7-C8-F9 -39°; S14-C15-O16-C17 57°; C15-O16-C17-C18 164°    0.000
2          C1-S2-C3-C4 61°; N5-C6-O7-C8 45°; C6-O7-C8-F9 -82°; S14-C15-O16-C17 52°; C15-O16-C17-C18 157°     0.023
3          C1-S2-C3-C4 -79°; N5-C6-O7-C8 140°; C6-O7-C8-F9 -73°; S14-C15-O16-C17 42°; C15-O16-C17-C18 52°    0.027
4          C1-S2-C3-C4 -163°; N5-C6-O7-C8 76°; C6-O7-C8-F9 -35°; S14-C15-O16-C17 -63°; C15-O16-C17-C18 128°  0.031
5          C1-S2-C3-C4 -77°; N5-C6-O7-C8 79°; C6-O7-C8-F9 -160°; S14-C15-O16-C17 56°; C15-O16-C17-C18 170°   0.073

### CS[C@@H]1CN[C@@]2(OC(F)(F)F)OCS[C@]12OCc1ccc[nH]1

conformer  shape                                                                                              relative energy (eV)
1          C1-S2-C3-C4 -93°; N5-C6-O7-C8 89°; C6-O7-C8-F9 -163°; S14-C15-O16-C17 -54°; C15-O16-C17-C18 -66°   0.000
2          C1-S2-C3-C4 -86°; N5-C6-O7-C8 88°; C6-O7-C8-F9 80°; S14-C15-O16-C17 -54°; C15-O16-C17-C18 -59°     0.006
3          C1-S2-C3-C4 -161°; N5-C6-O7-C8 88°; C6-O7-C8-F9 79°; S14-C15-O16-C17 -80°; C15-O16-C17-C18 -100°   0.024
4          C1-S2-C3-C4 -78°; N5-C6-O7-C8 51°; C6-O7-C8-F9 -84°; S14-C15-O16-C17 -64°; C15-O16-C17-C18 178°    0.024
5          C1-S2-C3-C4 -162°; N5-C6-O7-C8 85°; C6-O7-C8-F9 -160°; S14-C15-O16-C17 -54°; C15-O16-C17-C18 -72°  0.040

### CS[C@@H]1CN[C@]2(OC(F)(F)F)OCS[C@@]12OCc1ccc[nH]1

conformer  shape                                                                                                                              relative energy (eV)
1          C1-S2-C3-C4 -168°; N5-C6-O7-C8 -82°; C6-O7-C8-F9 -82°; S14-C15-O16-C17 32°; C15-O16-C17-C18 -97°                                   0.000
2          C1-S2-C3-C4 57°; N5-C6-O7-C8 -78°; C6-O7-C8-F9 41°; S14-C15-O16-C17 -45°; C15-O16-C17-C18 -139°; hydrogen bond N22-H···N5 2.19 Å   0.027
3          C1-S2-C3-C4 -171°; N5-C6-O7-C8 -87°; C6-O7-C8-F9 -79°; S14-C15-O16-C17 46°; C15-O16-C17-C18 155°                                   0.027
4          C1-S2-C3-C4 -96°; N5-C6-O7-C8 -78°; C6-O7-C8-F9 40°; S14-C15-O16-C17 -43°; C15-O16-C17-C18 -135°; hydrogen bond N22-H···N5 2.15 Å  0.041
5          C1-S2-C3-C4 42°; N5-C6-O7-C8 -78°; C6-O7-C8-F9 -83°; S14-C15-O16-C17 -53°; C15-O16-C17-C18 161°                                    0.045

### N[C@@H](C[N+](=O)[O-])C(F)F

conformer  shape                                                                                                  relative energy (eV)
1          H10-N1-C2-C3 71°; N1-C2-C3-N4 -58°; C2-C3-N4-O5 134°; N1-C2-C7-F8 -65°                                 0.000
2          H10-N1-C2-C3 -74°; N1-C2-C3-N4 -63°; C2-C3-N4-O5 129°; N1-C2-C7-F8 -62°                                0.051
3          H10-N1-C2-C3 55°; N1-C2-C3-N4 48°; C2-C3-N4-O5 71°; N1-C2-C7-F8 179°                                   0.062
4          H10-N1-C2-C3 67°; N1-C2-C3-N4 -163°; C2-C3-N4-O5 47°; N1-C2-C7-F8 -61°                                 0.100
5          H10-N1-C2-C3 68°; N1-C2-C3-N4 61°; C2-C3-N4-O5 117°; N1-C2-C7-F8 -65°; hydrogen bond N1-H···O6 2.28 Å  0.115

15
N[C@@H](C[N+](=O)[O-])C(F)F conformer 1, 0.000 eV
N -0.7421 -1.4129 -0.1226
C -0.5535 -0.0054 0.1557
C 0.8876 0.4898 0.0867
N 1.7257 -0.2766 1.0557
O 2.7995 -0.6991 0.6625
O 1.2766 -0.4282 2.1829
C -1.3984 0.7745 -0.8275
F -0.9379 0.5681 -2.0924
F -1.2984 2.1060 -0.5815
H -0.3764 -1.9854 0.6246
H -0.2926 -1.6845 -0.9869
H -0.9466 0.2013 1.1498
H 0.9677 1.5346 0.3781
H 1.3334 0.3349 -0.8899
H -2.4448 0.4828 -0.7952

15
N[C@@H](C[N+](=O)[O-])C(F)F conformer 2, 0.051 eV
N -0.4011 -1.0524 -1.0704
C 0.3863 -0.2797 -0.1329
C -0.3935 0.9548 0.2825
N -0.6257 1.8178 -0.9138
O -1.7669 2.1866 -1.1276
O 0.3531 2.1133 -1.5808
C 0.7893 -1.0690 1.0989
F -0.3226 -1.4577 1.7825
F 1.5265 -0.3007 1.9404
H -1.1575 -1.5373 -0.6064
H 0.1569 -1.7278 -1.5713
H 1.3012 0.0454 -0.6268
H 0.1642 1.5610 0.9914
H -1.3728 0.7087 0.6780
H 1.3623 -1.9629 0.8561

15
N[C@@H](C[N+](=O)[O-])C(F)F conformer 3, 0.062 eV
N -0.0396 -0.8543 -1.2915
C -0.6083 0.0239 -0.2887
C -0.2135 -0.4437 1.1034
N 1.2503 -0.7297 1.1730
O 2.0033 0.2309 1.1279
O 1.5926 -1.8959 1.2630
C -0.1367 1.4340 -0.5844
F -0.6703 2.2878 0.3250
F -0.6233 1.7918 -1.8048
H -0.2964 -1.8181 -1.1285
H -0.3623 -0.5948 -2.2130
H -1.7048 0.0746 -0.2877
H -0.7104 -1.3752 1.3529
H -0.4233 0.3201 1.8459
H 0.9426 1.5486 -0.5927

15
N[C@@H](C[N+](=O)[O-])C(F)F conformer 4, 0.100 eV
N -1.1191 0.8265 -1.3197
C -0.5688 0.2648 -0.1022
C 0.4100 -0.8840 -0.3427
N 0.6577 -1.6983 0.8893
O -0.3239 -2.0365 1.5333
O 1.8102 -2.0001 1.1421
C 0.0961 1.4027 0.6417
F 1.0987 1.9165 -0.1255
F 0.6660 0.9477 1.7833
H -1.7182 0.1671 -1.7936
H -0.3877 1.1115 -1.9570
H -1.3846 -0.1013 0.5191
H 1.3801 -0.5432 -0.6900
H -0.0220 -1.5809 -1.0571
H -0.5946 2.2076 0.8791